Conformers, computed (isolated molecules, atoms numbered as in the SMILES, hydrogens last, from a machine-learned potential, ±0.4 kJ/mol)

COc1ccc(C/C=C\C2CCC2)cc1

conformer: shape, relative energy (kJ/mol)
1: C1-O2-C3-C4 -179°; C5-C6-C7-C8 -54°; C6-C7-C8-C9 103°; C8-C9-C10-C11 134°, 0.0
2: C1-O2-C3-C4 -1°; C5-C6-C7-C8 123°; C6-C7-C8-C9 112°; C8-C9-C10-C11 132°, 0.0
3: C1-O2-C3-C4 179°; C5-C6-C7-C8 48°; C6-C7-C8-C9 -106°; C8-C9-C10-C11 124°, 0.1
4: C1-O2-C3-C4 179°; C5-C6-C7-C8 134°; C6-C7-C8-C9 102°; C8-C9-C10-C11 132°, 0.4
5: C1-O2-C3-C4 -180°; C5-C6-C7-C8 135°; C6-C7-C8-C9 119°; C8-C9-C10-C11 127°, 0.8

C=CO[C@@H]1N[C@@H]2CC[C@H](/N=C/c3nc[nH]n3)C[C@@H]2[C@H]1NO

1: C1-C2-O3-C4 4°; C2-O3-C4-N5 -74°; C8-C9-N10-C11 140°; N10-C11-C12-N13 -26°; C18-C19-N20-O21 -172°; N5 on C6 equatorial; N10 on C9 axial; C19 on C18 axial; hydrogen bond O21-H···N13 2.15 Å, 0.0
2: C1-C2-O3-C4 -9°; C2-O3-C4-N5 -165°; C8-C9-N10-C11 117°; N10-C11-C12-N13 175°; C18-C19-N20-O21 48°; N5 on C6 equatorial; N10 on C9 axial; C19 on C18 axial, 0.8
3: C1-C2-O3-C4 -9°; C2-O3-C4-N5 -165°; C8-C9-N10-C11 122°; N10-C11-C12-N13 -178°; C18-C19-N20-O21 48°; N5 on C6 equatorial; N10 on C9 axial; C19 on C18 axial, 0.8
4: C1-C2-O3-C4 7°; C2-O3-C4-N5 -72°; C8-C9-N10-C11 122°; N10-C11-C12-N13 1°; C18-C19-N20-O21 -78°; N5 on C6 axial; N10 on C9 equatorial; C19 on C18 equatorial, 4.4
5: C1-C2-O3-C4 -167°; C2-O3-C4-N5 -170°; C8-C9-N10-C11 120°; N10-C11-C12-N13 -179°; C18-C19-N20-O21 175°, 8.1